## Calculated tautomers (gas phase, 298.15 K, machine-learned potential, ±0.3 kcal/mol)

tautomer A	tautomer B	ΔH (A to B) (kcal/mol)	ΔG (A to B) (kcal/mol)
Cc1ccc(N)nc1	Cc1ccc(=N)[nH]c1	13.7	14.1
CC(CS)C(N)=O	CC(CS)=C(N)O	22.5	22.5
CC(CS)C(N)=O	CC(CS)C(=N)O	12.1	12.6
NCC(=O)C=O	NC=C(O)C=O	-8.6	-7.3
NCC(=O)C=O	N=CC(O)=CO	4.3	5.8
NCC(=O)C=O	N=CC(O)C=O	3.2	4.2
NCC(=O)C=O	N=CC(=O)CO	1.4	2.3